# Electron affinities of radicals (computed, gas phase, 298.15 K, from a machine-learned potential, ±2 kJ/mol)

{"radical": "NC(=O)c1ccccc1[O]", "anion": "NC(=O)c1ccccc1[O-]", "electron_affinity_kj_per_mol": 287}
{"radical": "[NH]C(=O)c1ccccc1O", "anion": "[NH-]C(=O)c1ccccc1O", "electron_affinity_kj_per_mol": 354}